One bond to hydrogen stretched or pressed, computed positions (bohr) and forces (hartree/bohr, ±0.00018). Atoms in the order of the SMILES, hydrogens last

molecule,bond,relaxed length (bohr),length (bohr),"force on H, away from its neighbour (hartree/bohr)",energy above the relaxed shape (hartree)
C=C([C@@H]1CO1)S(C)(=O)=O,C7–H15,2.052,1.807,0.1265,0.0137

C=C([C@@H]1CO1)S(C)(=O)=O

atom x y z Fx Fy Fz
C1 0.452 3.027 2.308 -0.0004 0.0000 0.0001
C2 0.581 0.726 1.303 0.0000 0.0004 0.0001
C3 -1.049 -1.436 2.038 0.0004 -0.0004 -0.0003
C4 -3.695 -1.560 1.211 0.0000 -0.0006 0.0001
O5 -3.047 -0.852 3.732 -0.0002 0.0002 0.0003
S6 2.913 0.085 -0.998 0.0012 -0.0017 0.0000
C7 1.147 -0.247 -3.811 0.0535 -0.1060 0.0260
O8 3.972 -2.338 -0.405 0.0003 0.0001 0.0005
O9 4.502 2.259 -1.263 -0.0007 -0.0003 -0.0002
H10 1.722 4.497 1.684 0.0000 0.0000 0.0000
H11 -0.916 3.411 3.775 0.0002 0.0000 -0.0001
H12 -0.061 -3.188 2.422 -0.0002 0.0002 -0.0001
H13 -4.610 -3.380 1.032 0.0001 0.0002 0.0000
H14 -4.433 -0.037 0.061 -0.0001 0.0002 -0.0002
H15 0.355 1.328 -4.208 -0.0553 0.1104 -0.0274
H16 2.508 -0.762 -5.264 0.0002 -0.0015 0.0010
H17 -0.232 -1.749 -3.566 0.0012 -0.0012 0.0003